# Calculated conformers (gas phase, atoms numbered as in the SMILES, hydrogens last, ±0.4 kJ/mol)

## N[C@@H](CCl)CC=O

| conformer | shape | relative energy (kJ/mol) |
| --- | --- | --- |
| 1 | H8-N1-C2-C3 171°; N1-C2-C3-Cl4 -64°; N1-C2-C5-C6 66°; C2-C5-C6-O7 1° | 0.00 |
| 2 | H8-N1-C2-C3 -57°; N1-C2-C3-Cl4 -175°; N1-C2-C5-C6 -61°; C2-C5-C6-O7 2° | 1.60 |
| 3 | H8-N1-C2-C3 176°; N1-C2-C3-Cl4 66°; N1-C2-C5-C6 64°; C2-C5-C6-O7 2° | 2.06 |
| 4 | H8-N1-C2-C3 62°; N1-C2-C3-Cl4 -63°; N1-C2-C5-C6 -61°; C2-C5-C6-O7 -3° | 3.30 |
| 5 | H8-N1-C2-C3 -64°; N1-C2-C3-Cl4 66°; N1-C2-C5-C6 170°; C2-C5-C6-O7 -3° | 4.53 |

## NC[C@@H](CC=O)CC(F)(F)F

| conformer | shape | relative energy (kJ/mol) |
| --- | --- | --- |
| 1 | H12-N1-C2-C3 -88°; N1-C2-C3-C4 -66°; C2-C3-C4-C5 -73°; C3-C4-C5-O6 -3°; C2-C3-C7-C8 59° | 0.00 |
| 2 | H12-N1-C2-C3 -89°; N1-C2-C3-C4 53°; C2-C3-C4-C5 65°; C3-C4-C5-O6 -4°; C2-C3-C7-C8 176° | 5.28 |
| 3 | H12-N1-C2-C3 -79°; N1-C2-C3-C4 -64°; C2-C3-C4-C5 68°; C3-C4-C5-O6 80°; C2-C3-C7-C8 58° | 5.49 |
| 4 | H12-N1-C2-C3 77°; N1-C2-C3-C4 66°; C2-C3-C4-C5 -166°; C3-C4-C5-O6 -109°; C2-C3-C7-C8 88° | 6.38 |
| 5 | H12-N1-C2-C3 68°; N1-C2-C3-C4 177°; C2-C3-C4-C5 -166°; C3-C4-C5-O6 4°; C2-C3-C7-C8 -57° | 7.61 |

## NC[C@@H](CC=O)Cc1ccc(F)cc1

| conformer | shape | relative energy (kJ/mol) |
| --- | --- | --- |
| 1 | H15-N1-C2-C3 70°; N1-C2-C3-C4 63°; C2-C3-C4-C5 -168°; C3-C4-C5-O6 3°; C2-C3-C7-C8 -71° | 0.00 |
| 2 | H15-N1-C2-C3 66°; N1-C2-C3-C4 51°; C2-C3-C4-C5 54°; C3-C4-C5-O6 91°; C2-C3-C7-C8 171° | 3.31 |
| 3 | H15-N1-C2-C3 -60°; N1-C2-C3-C4 170°; C2-C3-C4-C5 -75°; C3-C4-C5-O6 -5°; C2-C3-C7-C8 175° | 4.05 |
| 4 | H15-N1-C2-C3 168°; N1-C2-C3-C4 171°; C2-C3-C4-C5 -70°; C3-C4-C5-O6 121°; C2-C3-C7-C8 170° | 4.08 |
| 5 | H15-N1-C2-C3 -165°; N1-C2-C3-C4 171°; C2-C3-C4-C5 67°; C3-C4-C5-O6 1°; C2-C3-C7-C8 -177° | 4.40 |

## NC[C@@H](CC=O)c1ccc(F)cc1

| conformer | shape | relative energy (kJ/mol) |
| --- | --- | --- |
| 1 | H14-N1-C2-C3 -59°; N1-C2-C3-C4 180°; C2-C3-C4-C5 -163°; C3-C4-C5-O6 11°; C2-C3-C7-C8 -52° | 0.00 |
| 2 | H14-N1-C2-C3 54°; N1-C2-C3-C4 175°; C2-C3-C4-C5 -73°; C3-C4-C5-O6 -6°; C2-C3-C7-C8 115° | 0.17 |
| 3 | H14-N1-C2-C3 63°; N1-C2-C3-C4 176°; C2-C3-C4-C5 -165°; C3-C4-C5-O6 10°; C2-C3-C7-C8 121° | 0.50 |
| 4 | H14-N1-C2-C3 81°; N1-C2-C3-C4 -48°; C2-C3-C4-C5 -57°; C3-C4-C5-O6 100°; C2-C3-C7-C8 -59° | 3.26 |
| 5 | H14-N1-C2-C3 -61°; N1-C2-C3-C4 177°; C2-C3-C4-C5 -175°; C3-C4-C5-O6 108°; C2-C3-C7-C8 120° | 3.73 |

## NC[C@@H](CC=O)c1ccc(N)cc1

| conformer | shape | relative energy (kJ/mol) |
| --- | --- | --- |
| 1 | H14-N1-C2-C3 -73°; N1-C2-C3-C4 -63°; C2-C3-C4-C5 -73°; C3-C4-C5-O6 -2°; C2-C3-C7-C8 90° | 0.00 |
| 2 | H14-N1-C2-C3 -176°; N1-C2-C3-C4 48°; C2-C3-C4-C5 -77°; C3-C4-C5-O6 -41°; C2-C3-C7-C8 108° | 1.61 |
| 3 | H14-N1-C2-C3 -179°; N1-C2-C3-C4 174°; C2-C3-C4-C5 -178°; C3-C4-C5-O6 -138°; C2-C3-C7-C8 108° | 3.50 |
| 4 | H14-N1-C2-C3 178°; N1-C2-C3-C4 176°; C2-C3-C4-C5 -164°; C3-C4-C5-O6 11°; C2-C3-C7-C8 -57° | 4.14 |
| 5 | H14-N1-C2-C3 64°; N1-C2-C3-C4 174°; C2-C3-C4-C5 -66°; C3-C4-C5-O6 124°; C2-C3-C7-C8 -69° | 4.20 |

## NC[C@@H](CCl)CC=O

| conformer | shape | relative energy (kJ/mol) |
| --- | --- | --- |
| 1 | H9-N1-C2-C3 170°; N1-C2-C3-C4 170°; C2-C3-C4-Cl5 63°; C2-C3-C6-C7 165°; C3-C6-C7-O8 -3° | 0.00 |
| 2 | H9-N1-C2-C3 161°; N1-C2-C3-C4 50°; C2-C3-C4-Cl5 58°; C2-C3-C6-C7 166°; C3-C6-C7-O8 -2° | 1.40 |
| 3 | H9-N1-C2-C3 85°; N1-C2-C3-C4 -54°; C2-C3-C4-Cl5 -56°; C2-C3-C6-C7 73°; C3-C6-C7-O8 3° | 2.35 |
| 4 | H9-N1-C2-C3 176°; N1-C2-C3-C4 -175°; C2-C3-C4-Cl5 67°; C2-C3-C6-C7 84°; C3-C6-C7-O8 24° | 2.66 |
| 5 | H9-N1-C2-C3 72°; N1-C2-C3-C4 66°; C2-C3-C4-Cl5 -171°; C2-C3-C6-C7 73°; C3-C6-C7-O8 5° | 2.94 |